## Vibrations (calculated, isolated molecules, harmonic)

### CC(=O)[C@H]1NC[C@H]2CCC[C@H]2[C@H]1C[C@@H]1N[C@H]2CSC[C@@H]21, C16H26N2OS

Harmonic vibrations (cm^-1): 19, 36, 44, 69, 87, 90, 122, 151, 166, 171, 183, 210, 234, 253, 288, 322, 331, 351, 380, 414, 417, 457, 471, 479, 499, 566, 585, 604, 616, 644, 659, 667, 674, 708, 757, 800, 809, 817, 862, 865, 876, 891, 912, 916, 920, 944, 974, 982, 989, 994, 1011, 1022, 1030, 1039, 1044, 1062, 1064, 1074, 1094, 1106, 1133, 1144, 1161, 1169, 1184, 1188, 1194, 1204, 1207, 1216, 1231, 1234, 1240, 1250, 1253, 1277, 1282, 1306, 1309, 1312, 1324, 1329, 1338, 1346, 1348, 1357, 1369, 1384, 1389, 1395, 1397, 1409, 1416, 1422, 1426, 1475, 1482, 1489, 1492, 1494, 1497, 1498, 1502, 1510, 1519, 1766, 2926, 2990, 2997, 3001, 3017, 3025, 3040, 3042, 3047, 3054, 3061, 3070, 3073, 3074, 3077, 3080, 3094, 3105, 3109, 3110, 3122, 3137, 3143, 3160, 3504, 3548
Zero-point energy: 1072.4 kJ/mol
Entropy at 298.15 K (vibrations below 60 cm^-1 counted as 60): 584.0 J/(mol K)
Rotational constants (GHz): 0.531, 0.175, 0.162

### CC(=O)[C@H]1NC[C@H]2CCC[C@H]2[C@@H]1C[C@H]1N[C@H]2CSC[C@@H]12, C16H26N2OS

Harmonic vibrations (cm^-1): 34, 51, 61, 68, 80, 96, 116, 124, 143, 170, 194, 208, 227, 237, 293, 302, 342, 360, 372, 376, 444, 451, 477, 511, 533, 557, 586, 589, 603, 619, 656, 690, 732, 762, 805, 817, 830, 847, 852, 875, 876, 891, 899, 908, 932, 934, 943, 945, 977, 998, 1009, 1030, 1032, 1043, 1051, 1063, 1074, 1084, 1089, 1118, 1131, 1142, 1151, 1153, 1171, 1176, 1184, 1198, 1205, 1216, 1222, 1234, 1253, 1255, 1267, 1277, 1280, 1303, 1308, 1315, 1320, 1332, 1342, 1345, 1349, 1352, 1357, 1362, 1373, 1379, 1386, 1396, 1402, 1413, 1437, 1471, 1480, 1480, 1487, 1490, 1491, 1492, 1496, 1507, 1513, 1767, 2999, 3000, 3018, 3024, 3026, 3033, 3039, 3043, 3048, 3051, 3051, 3053, 3057, 3064, 3075, 3088, 3090, 3094, 3096, 3104, 3114, 3118, 3134, 3160, 3450, 3521
Zero-point energy: 1071.8 kJ/mol
Entropy at 298.15 K (vibrations below 60 cm^-1 counted as 60): 586.6 J/(mol K)
Rotational constants (GHz): 0.499, 0.207, 0.166

### CC(=O)[C@H]1NC[C@H]2CCC[C@H]2[C@@H]1C[C@@H]1N[C@H]2CSC[C@@H]21, C16H26N2OS

Harmonic vibrations (cm^-1): 12, 31, 43, 57, 72, 92, 107, 133, 145, 165, 187, 207, 227, 276, 291, 327, 342, 352, 380, 393, 420, 436, 460, 520, 527, 551, 574, 577, 598, 623, 647, 663, 711, 754, 762, 790, 816, 818, 837, 852, 879, 902, 913, 923, 932, 950, 959, 982, 997, 1005, 1011, 1024, 1028, 1039, 1044, 1059, 1064, 1074, 1086, 1098, 1112, 1147, 1162, 1167, 1176, 1189, 1193, 1199, 1210, 1212, 1232, 1248, 1251, 1254, 1266, 1273, 1287, 1288, 1295, 1316, 1330, 1336, 1338, 1346, 1354, 1362, 1372, 1387, 1389, 1392, 1400, 1404, 1411, 1430, 1447, 1469, 1477, 1483, 1492, 1496, 1496, 1497, 1503, 1505, 1514, 1756, 2990, 2993, 3026, 3033, 3036, 3040, 3044, 3046, 3052, 3055, 3056, 3065, 3072, 3076, 3078, 3086, 3087, 3088, 3102, 3108, 3126, 3136, 3144, 3165, 3488, 3554
Zero-point energy: 1072.8 kJ/mol
Entropy at 298.15 K (vibrations below 60 cm^-1 counted as 60): 589.7 J/(mol K)
Rotational constants (GHz): 0.541, 0.180, 0.148

### CC(=O)[C@H]1NC[C@H]2NCNC[C@H]2S1, C8H15N3OS

Harmonic vibrations (cm^-1): 62, 66, 97, 114, 143, 189, 209, 269, 291, 317, 343, 376, 401, 440, 462, 519, 545, 554, 613, 635, 711, 767, 797, 811, 839, 881, 910, 944, 952, 976, 1000, 1036, 1046, 1070, 1089, 1125, 1150, 1159, 1187, 1189, 1202, 1216, 1234, 1255, 1272, 1309, 1327, 1334, 1354, 1366, 1387, 1399, 1423, 1430, 1467, 1474, 1485, 1503, 1508, 1516, 1524, 1526, 1778, 2968, 2974, 3004, 3042, 3047, 3058, 3068, 3087, 3097, 3105, 3120, 3168, 3514, 3516, 3525
Zero-point energy: 633.2 kJ/mol
Entropy at 298.15 K (vibrations below 60 cm^-1 counted as 60): 461.2 J/(mol K)
Rotational constants (GHz): 1.716, 0.427, 0.380

### CC(=O)[C@H]1NCC[C@H]1N(C)[C@H]1CC[C@H](C(F)F)N[C@H]1Cl, C13H22ClF2N3O

Harmonic vibrations (cm^-1): 13, 39, 53, 58, 75, 84, 114, 121, 128, 137, 153, 158, 182, 217, 234, 244, 281, 286, 309, 318, 383, 393, 405, 438, 449, 494, 508, 520, 536, 580, 597, 599, 648, 661, 715, 747, 772, 776, 819, 862, 869, 889, 913, 930, 934, 970, 988, 998, 1017, 1023, 1049, 1063, 1073, 1090, 1092, 1103, 1138, 1140, 1151, 1159, 1175, 1180, 1196, 1210, 1226, 1235, 1245, 1265, 1272, 1278, 1282, 1307, 1314, 1316, 1346, 1350, 1354, 1370, 1378, 1385, 1393, 1394, 1413, 1422, 1425, 1436, 1442, 1457, 1462, 1477, 1490, 1494, 1501, 1508, 1510, 1531, 1542, 1764, 2954, 2956, 2963, 2995, 3040, 3050, 3051, 3054, 3054, 3083, 3090, 3105, 3115, 3116, 3117, 3126, 3127, 3143, 3160, 3166, 3514, 3529
Zero-point energy: 936.4 kJ/mol
Entropy at 298.15 K (vibrations below 60 cm^-1 counted as 60): 615.6 J/(mol K)
Rotational constants (GHz): 0.584, 0.174, 0.152